Calculated conformers (isolated molecules, atoms numbered as in the SMILES, hydrogens last, ±0.004 eV)

C=Cc1sc(S(N)(=O)=O)cc1/N=C/c1ccccc1:

conformer,shape,ΔE (eV)
1,C1-C2-C3-S4 -16°; S4-C5-S6-N7 -77°; C5-S6-N7-H23 -107°; C10-C11-N12-C13 132°; N12-C13-C14-C15 180°,0.000
2,C1-C2-C3-S4 -19°; S4-C5-S6-N7 77°; C5-S6-N7-H23 -124°; C10-C11-N12-C13 134°; N12-C13-C14-C15 178°,0.001
3,C1-C2-C3-S4 154°; S4-C5-S6-N7 -80°; C5-S6-N7-H23 -107°; C10-C11-N12-C13 117°; N12-C13-C14-C15 -178°,0.088
4,C1-C2-C3-S4 -162°; S4-C5-S6-N7 81°; C5-S6-N7-H23 108°; C10-C11-N12-C13 -106°; N12-C13-C14-C15 180°,0.090

C=Cc1sc(S(N)(=O)=O)cc1/N=C\c1ccccc1:

conformer,shape,ΔE (eV)
1,C1-C2-C3-S4 7°; S4-C5-S6-N7 81°; C5-S6-N7-H23 65°; C10-C11-N12-C13 -58°; N12-C13-C14-C15 -28°,0.000
2,C1-C2-C3-S4 10°; S4-C5-S6-N7 83°; C5-S6-N7-H23 64°; C10-C11-N12-C13 -117°; N12-C13-C14-C15 -153°,0.002
3,C1-C2-C3-S4 -8°; S4-C5-S6-N7 -81°; C5-S6-N7-H23 122°; C10-C11-N12-C13 52°; N12-C13-C14-C15 33°,0.021
4,C1-C2-C3-S4 -10°; S4-C5-S6-N7 -77°; C5-S6-N7-H23 126°; C10-C11-N12-C13 117°; N12-C13-C14-C15 -28°,0.024
5,C1-C2-C3-S4 10°; S4-C5-S6-N7 -81°; C5-S6-N7-H23 124°; C10-C11-N12-C13 -53°; N12-C13-C14-C15 149°,0.030

C=Cc1scc(C)c1O:

conformer,shape,ΔE (eV)
1,C1-C2-C3-S4 0°; C6-C8-O9-H17 -180°,0.000
2,C1-C2-C3-S4 -151°; C6-C8-O9-H17 -170°,0.002
3,C1-C2-C3-S4 1°; C6-C8-O9-H17 2°,0.005

17
C=Cc1scc(C)c1O conformer 1, 0.000 eV
C 3.376 -0.045 -0.354
C 2.238 0.149 0.324
C 0.895 -0.034 -0.185
S 0.562 -0.541 -1.804
C -1.131 -0.495 -1.534
C -1.460 -0.112 -0.268
C -2.839 0.028 0.288
C -0.285 0.150 0.495
O -0.427 0.544 1.791
H 3.373 -0.370 -1.386
H 4.333 0.119 0.116
H 2.315 0.475 1.357
H -1.808 -0.756 -2.331
H -3.017 1.048 0.629
H -3.585 -0.223 -0.462
H -2.977 -0.627 1.148
H 0.438 0.690 2.178

17
C=Cc1scc(C)c1O conformer 2, 0.002 eV
C -0.269 1.951 2.325
C 0.749 1.178 1.921
C 0.663 0.146 0.901
S 1.688 -1.244 0.930
C 1.009 -1.853 -0.518
C 0.047 -1.037 -1.038
C -0.719 -1.262 -2.301
C -0.140 0.110 -0.214
O -1.030 1.064 -0.595
H -1.282 1.803 1.974
H -0.113 2.724 3.063
H 1.723 1.327 2.373
H 1.350 -2.793 -0.919
H -0.442 -2.210 -2.756
H -0.524 -0.463 -3.017
H -1.791 -1.267 -2.109
H -0.920 1.827 -0.019

17
C=Cc1scc(C)c1O conformer 3, 0.005 eV
C 2.520 1.817 1.572
C 1.978 0.700 1.072
C 0.679 0.601 0.438
S -0.386 1.941 0.213
C -1.569 0.959 -0.543
C -1.190 -0.349 -0.634
C -1.992 -1.460 -1.234
C 0.105 -0.538 -0.066
O 0.744 -1.742 -0.012
H 2.003 2.767 1.536
H 3.498 1.800 2.028
H 2.525 -0.234 1.126
H -2.492 1.394 -0.887
H -2.947 -1.091 -1.599
H -2.198 -2.242 -0.500
H -1.471 -1.918 -2.077
H 0.193 -2.404 -0.435

C=Cc1sccc1S[C@H]1NCCCCO1:

conformer,shape,ΔE (eV)
1,C1-C2-C3-S4 -7°; C6-C7-S8-C9 86°; C7-S8-C9-N10 65°,0.000
2,C1-C2-C3-S4 -2°; C6-C7-S8-C9 75°; C7-S8-C9-N10 165°,0.014
3,C1-C2-C3-S4 1°; C6-C7-S8-C9 87°; C7-S8-C9-N10 -70°,0.038
4,C1-C2-C3-S4 5°; C6-C7-S8-C9 -88°; C7-S8-C9-N10 -74°,0.069
5,C1-C2-C3-S4 -3°; C6-C7-S8-C9 81°; C7-S8-C9-N10 171°,0.083

C=Cc1scnc1F:

conformer,shape,ΔE (eV)
1,C1-C2-C3-S4 -1°,0.000
2,C1-C2-C3-S4 180°,0.047

12
C=Cc1scnc1F conformer 1, 0.000 eV
C 0.422 -1.129 -2.055
C 0.037 -0.021 -1.414
C -0.047 0.124 0.026
S 0.318 -1.104 1.178
C -0.058 -0.015 2.450
N -0.430 1.180 2.081
C -0.418 1.235 0.732
F -0.768 2.374 0.151
H 0.708 -2.026 -1.522
H 0.461 -1.158 -3.133
H -0.242 0.861 -1.975
H 0.017 -0.321 3.481

12
C=Cc1scnc1F conformer 2, 0.047 eV
C 2.171 0.789 -0.136
C 1.148 0.304 -0.849
C -0.141 -0.096 -0.309
S -1.404 -0.704 -1.309
C -2.412 -0.886 0.062
N -1.878 -0.530 1.199
C -0.623 -0.095 0.974
F 0.087 0.313 2.017
H 2.114 0.924 0.932
H 3.091 1.059 -0.633
H 1.261 0.190 -1.920
H -3.415 -1.269 -0.028

C=Cc1snc2c(CC)c(Cn3nnc(C)n3)ncc12:

conformer,shape,ΔE (eV)
1,C1-C2-C3-S4 8°; C6-C7-C8-C9 -77°; C7-C10-C11-N12 -64°; C10-C11-N12-N13 123°,0.000
2,C1-C2-C3-S4 -10°; C6-C7-C8-C9 -77°; C7-C10-C11-N12 -63°; C10-C11-N12-N13 -56°,0.024
3,C1-C2-C3-S4 -14°; C6-C7-C8-C9 -77°; C7-C10-C11-N12 -63°; C10-C11-N12-N13 -56°,0.026
4,C1-C2-C3-S4 -6°; C6-C7-C8-C9 85°; C7-C10-C11-N12 -96°; C10-C11-N12-N13 -115°,0.041
5,C1-C2-C3-S4 -8°; C6-C7-C8-C9 -85°; C7-C10-C11-N12 -115°; C10-C11-N12-N13 -120°,0.041